# Reaction enthalpies from bond strengths (computed, gas phase, 298.15 K, bond dissociation enthalpies in kcal/mol, from a machine-learned potential, ±0.5 kcal/mol)

C=CCC(=O)N(C)CO + O -> C=CO + CC(=O)N(C)CO
Broken: C-C in C=CCC(=O)N(C)CO 96.6, O-H in O 118.6
Formed: C-O in C=CO 109.7, C-H in CC(=O)N(C)CO 98.9
ΔH = 215.2 - 208.6 = 6.6 kcal/mol